Effects of one substituent, computed (gas phase):

**Length of the C#N bond**

| substituent | molecule | length of the C#N bond (Å) |
| --- | --- | --- |
| acetoxy | CC(=O)OCC(C#N)C#N | 1.155 |
| carboxymethyl | N#CC(C#N)CCC(=O)O | 1.155 |
| H | CC(C#N)C#N | 1.155 |
| 4-(trifluoromethyl)phenyl | N#CC(C#N)Cc1ccc(C(F)(F)F)cc1 | 1.155 |
| allyl | C=CCCC(C#N)C#N | 1.155 |

**Length of the C=O bond**

| substituent | molecule | length of the C=O bond (Å) |
| --- | --- | --- |
| chloro | O=C(CCl)c1cccc(Cc2ccccc2)c1 | 1.213 |
| mercapto | O=C(CS)c1cccc(Cc2ccccc2)c1 | 1.213 |
| vinyl | C=CCC(=O)c1cccc(Cc2ccccc2)c1 | 1.214 |
| fluoro | O=C(CF)c1cccc(Cc2ccccc2)c1 | 1.214 |
| methylthio | CSCC(=O)c1cccc(Cc2ccccc2)c1 | 1.217 |

| substituent | molecule | length of the C=O bond (Å) |
| --- | --- | --- |
| acetamido | CC(=O)NCNC(=O)Cc1cccs1 | 1.218 |
| 2-furyl | O=C(Cc1cccs1)NCc1ccco1 | 1.218 |
| silyl | O=C(Cc1cccs1)NC[SiH3] | 1.219 |
| H | CNC(=O)Cc1cccs1 | 1.219 |
| fluoromethyl | O=C(Cc1cccs1)NCCF | 1.220 |